## Isomers of C4H5ClN2S (calculated, isolated molecules, 298.15 K, ±0.016 eV)

{"isomer": "CSc1cc(Cl)n[nH]1", "delta_h_relative_to_the_lowest_isomer_listed_ev": 0.511}
{"isomer": "CSc1cc(Cl)[nH]n1", "delta_h_relative_to_the_lowest_isomer_listed_ev": 0.505}
{"isomer": "NCc1csc(Cl)n1", "delta_h_relative_to_the_lowest_isomer_listed_ev": 0.050}
{"isomer": "CSc1c[nH]c(Cl)n1", "delta_h_relative_to_the_lowest_isomer_listed_ev": 0.000}